## Conformers, calculated (gas phase, atoms numbered as in the SMILES, hydrogens last, ±0.1 kcal/mol)

### FC(F)/C=C\C=C/C1CC1

conformer	shape	ΔE (kcal/mol)
1	F1-C2-C4-C5 118°; C4-C5-C6-C7 179°; C6-C7-C8-C9 -146°	0.00
2	F1-C2-C4-C5 124°; C4-C5-C6-C7 53°; C6-C7-C8-C9 -135°	0.95
3	F1-C2-C4-C5 122°; C4-C5-C6-C7 180°; C6-C7-C8-C9 36°	3.46

### FC(F)/C=C\C=C\C1CC1

conformer	shape	ΔE (kcal/mol)
1	F1-C2-C4-C5 -121°; C4-C5-C6-C7 -180°; C6-C7-C8-C9 89°	0.00
2	F1-C2-C4-C5 122°; C4-C5-C6-C7 180°; C6-C7-C8-C9 35°	0.25
3	F1-C2-C4-C5 120°; C4-C5-C6-C7 -179°; C6-C7-C8-C9 27°	0.27
4	F1-C2-C4-C5 144°; C4-C5-C6-C7 40°; C6-C7-C8-C9 46°	2.22

### C[C@@H](O)[C@@H](O)c1ccccc1

conformer	shape	ΔE (kcal/mol)
1	C1-C2-O3-H16 -44°; C1-C2-C4-O5 -63°; C2-C4-O5-H18 -48°; C2-C4-C6-C7 73°; hydrogen bond O5-H···O3 2.20 Å	0.00
2	C1-C2-O3-H16 55°; C1-C2-C4-O5 179°; C2-C4-O5-H18 35°; C2-C4-C6-C7 91°; hydrogen bond O5-H···O3 2.18 Å	0.30
3	C1-C2-O3-H16 -178°; C1-C2-C4-O5 62°; C2-C4-O5-H18 175°; C2-C4-C6-C7 101°	0.41
4	C1-C2-O3-H16 179°; C1-C2-C4-O5 63°; C2-C4-O5-H18 -63°; C2-C4-C6-C7 -82°	1.45

### C[C@@H](O)[C@H](O)c1ccccc1

conformer	shape	ΔE (kcal/mol)
1	C1-C2-O3-H16 170°; C1-C2-C4-O5 -175°; C2-C4-O5-H18 179°; C2-C4-C6-C7 -105°; hydrogen bond O3-H···O5 2.18 Å	0.00
2	C1-C2-O3-H16 -174°; C1-C2-C4-O5 -63°; C2-C4-O5-H18 -35°; C2-C4-C6-C7 -73°; hydrogen bond O5-H···O3 2.21 Å	0.89
3	C1-C2-O3-H16 -65°; C1-C2-C4-O5 -176°; C2-C4-O5-H18 44°; C2-C4-C6-C7 78°; hydrogen bond O5-H···O3 2.14 Å	1.00
4	C1-C2-O3-H16 56°; C1-C2-C4-O5 61°; C2-C4-O5-H18 175°; C2-C4-C6-C7 91°	2.04
5	C1-C2-O3-H16 -162°; C1-C2-C4-O5 -171°; C2-C4-O5-H18 76°; C2-C4-C6-C7 77°	2.19

### Nc1ccc([C@@H](Br)CC(=O)O)cc1

conformer	shape	ΔE (kcal/mol)
1	H14-N1-C2-C3 -157°; C4-C5-C6-Br7 120°; C5-C6-C8-C9 67°; C6-C8-C9-O10 29°; C8-C9-O11-H21 -178°	0.00
2	H14-N1-C2-C3 157°; C4-C5-C6-Br7 -72°; C5-C6-C8-C9 168°; C6-C8-C9-O10 -31°; C8-C9-O11-H21 177°	0.21
3	H14-N1-C2-C3 -26°; C4-C5-C6-Br7 113°; C5-C6-C8-C9 177°; C6-C8-C9-O10 135°; C8-C9-O11-H21 180°	0.70
4	H14-N1-C2-C3 155°; C4-C5-C6-Br7 -43°; C5-C6-C8-C9 -65°; C6-C8-C9-O10 -3°; C8-C9-O11-H21 180°	3.30
5	H14-N1-C2-C3 27°; C4-C5-C6-Br7 141°; C5-C6-C8-C9 -65°; C6-C8-C9-O10 5°; C8-C9-O11-H21 -179°	3.38

### C#CCC[C@@H](CC=C)C(=O)O

conformer	shape	ΔE (kcal/mol)
1	C2-C3-C4-C5 -60°; C3-C4-C5-C6 170°; C4-C5-C6-C7 61°; C5-C6-C7-C8 -121°; C4-C5-C9-O10 -14°	0.00
2	C2-C3-C4-C5 55°; C3-C4-C5-C6 57°; C4-C5-C6-C7 56°; C5-C6-C7-C8 -124°; C4-C5-C9-O10 -14°	0.31
3	C2-C3-C4-C5 -177°; C3-C4-C5-C6 179°; C4-C5-C6-C7 -176°; C5-C6-C7-C8 -111°; C4-C5-C9-O10 -62°	0.60
4	C2-C3-C4-C5 -178°; C3-C4-C5-C6 -61°; C4-C5-C6-C7 -170°; C5-C6-C7-C8 116°; C4-C5-C9-O10 -104°	1.14
5	C2-C3-C4-C5 -62°; C3-C4-C5-C6 180°; C4-C5-C6-C7 -178°; C5-C6-C7-C8 121°; C4-C5-C9-O10 127°	1.49